Bond strengths, calculated (isolated molecules, 298.15 K, ±0.6 kcal/mol)

CC(=O)NCC=Cc1cccc(Cl)c1

bond	radicals formed	bond dissociation enthalpy (kcal/mol)
C-H	CC(=O)N[CH]C=Cc1cccc(Cl)c1 + hydrogen atom, [H]	75.6
C-N	CC([NH])=O + [CH2]C=Cc1cccc(Cl)c1	76.2
C-C	methyl radical, [CH3] + O=[C]NCC=Cc1cccc(Cl)c1	88.3
C-C	[CH2]NC(C)=O + [CH]=Cc1cccc(Cl)c1	94.5
C-N	acetyl radical, C[C]=O + [NH]CC=Cc1cccc(Cl)c1	96.3
C-Cl	CC(=O)NCC=Cc1c[c]ccc1 + chlorine atom, [Cl]	96.8
C-H	[CH2]C(=O)NCC=Cc1cccc(Cl)c1 + hydrogen atom, [H]	98.4
C-H	CC(=O)NCC=[C]c1cccc(Cl)c1 + hydrogen atom, [H]	104.1
N-H	CC(=O)[N]CC=Cc1cccc(Cl)c1 + hydrogen atom, [H]	108.0
C-H	CC(=O)NC[C]=Cc1cccc(Cl)c1 + hydrogen atom, [H]	109.9
C-H	CC(=O)NCC=Cc1c[c]cc(Cl)c1 + hydrogen atom, [H]	112.8
C-H	CC(=O)NCC=Cc1[c]ccc(Cl)c1 + hydrogen atom, [H]	112.9
C-H	CC(=O)NCC=Cc1[c]c(Cl)ccc1 + hydrogen atom, [H]	114.1
C-H	CC(=O)NCC=Cc1cc[c]c(Cl)c1 + hydrogen atom, [H]	114.8
C-C	[CH]=CCNC(C)=O + Clc1c[c]ccc1	116.8

CC(=O)NCC=Cc1cccc(N)c1

bond	radicals formed	bond dissociation enthalpy (kcal/mol)
C-H	CC(=O)N[CH]C=Cc1cccc(N)c1 + hydrogen atom, [H]	76.5
C-N	CC([NH])=O + [CH2]C=Cc1cccc(N)c1	77.2
C-C	methyl radical, [CH3] + Nc1cccc(C=CCN[C]=O)c1	88.8
N-H	CC(=O)NCC=Cc1cccc([NH])c1 + hydrogen atom, [H]	91.8
C-C	[CH2]NC(C)=O + [CH]=Cc1cccc(N)c1	95.2
C-N	acetyl radical, C[C]=O + [NH]CC=Cc1cccc(N)c1	97.5
C-H	[CH2]C(=O)NCC=Cc1cccc(N)c1 + hydrogen atom, [H]	99.1
C-H	CC(=O)NCC=[C]c1cccc(N)c1 + hydrogen atom, [H]	102.0
C-N	CC(=O)NCC=Cc1c[c]ccc1 + amino radical, [NH2]	105.0
C-H	CC(=O)NC[C]=Cc1cccc(N)c1 + hydrogen atom, [H]	108.1
N-H	CC(=O)[N]CC=Cc1cccc(N)c1 + hydrogen atom, [H]	108.7
C-H	CC(=O)NCC=Cc1[c]c(N)ccc1 + hydrogen atom, [H]	111.4
C-H	CC(=O)NCC=Cc1c[c]cc(N)c1 + hydrogen atom, [H]	112.3
C-H	CC(=O)NCC=Cc1cc[c]c(N)c1 + hydrogen atom, [H]	113.3
C-H	CC(=O)NCC=Cc1[c]ccc(N)c1 + hydrogen atom, [H]	113.8
C-C	[CH]=CCNC(C)=O + Nc1c[c]ccc1	117.4

CC(=O)NCC=Cc1cccc(O)c1

bond	radicals formed	bond dissociation enthalpy (kcal/mol)
C-H	CC(=O)N[CH]C=Cc1cccc(O)c1 + hydrogen atom, [H]	76.1
C-N	CC([NH])=O + [CH2]C=Cc1cccc(O)c1	76.7
O-H	CC(=O)NCC=Cc1cccc([O])c1 + hydrogen atom, [H]	87.9
C-C	methyl radical, [CH3] + O=[C]NCC=Cc1cccc(O)c1	88.5
C-C	[CH2]NC(C)=O + [CH]=Cc1cccc(O)c1	94.7
C-N	acetyl radical, C[C]=O + [NH]CC=Cc1cccc(O)c1	97.0
C-H	[CH2]C(=O)NCC=Cc1cccc(O)c1 + hydrogen atom, [H]	98.7
C-H	CC(=O)NCC=[C]c1cccc(O)c1 + hydrogen atom, [H]	104.0
C-H	CC(=O)NC[C]=Cc1cccc(O)c1 + hydrogen atom, [H]	108.3
N-H	CC(=O)[N]CC=Cc1cccc(O)c1 + hydrogen atom, [H]	108.4
C-H	CC(=O)NCC=Cc1[c]c(O)ccc1 + hydrogen atom, [H]	108.6
C-O	CC(=O)NCC=Cc1c[c]ccc1 + hydroxyl radical, [OH]	111.9
C-H	CC(=O)NCC=Cc1c[c]cc(O)c1 + hydrogen atom, [H]	112.4
C-H	CC(=O)NCC=Cc1[c]ccc(O)c1 + hydrogen atom, [H]	113.8
C-H	CC(=O)NCC=Cc1cc[c]c(O)c1 + hydrogen atom, [H]	114.1
C-C	[CH]=CCNC(C)=O + Oc1c[c]ccc1	117.1